# Conformers of C[C@]12CCC[C@H](F)[C@@H]1N[C@@H](S)OC2 (computed, gas phase, atoms numbered as in the SMILES, hydrogens last, machine-learned potential, ±0.4 kJ/mol)

conformer,shape,relative energy (kJ/mol)
1,N9-C10-S11-H27 -175°; C1 on C2 axial; C13 on C2 equatorial; F7 on C6 axial; N9 on C8 equatorial; C1 on C2 axial; C3 on C2 equatorial; C6 on C8 equatorial; S11 on C10 axial,0.00
2,N9-C10-S11-H27 -62°; C1 on C2 axial; C13 on C2 equatorial; F7 on C6 axial; N9 on C8 equatorial; C1 on C2 axial; C3 on C2 equatorial; C6 on C8 equatorial; S11 on C10 axial,5.25
3,N9-C10-S11-H27 50°; C1 on C2 axial; C13 on C2 equatorial; F7 on C6 axial; N9 on C8 equatorial; C1 on C2 axial; C3 on C2 equatorial; C6 on C8 equatorial; S11 on C10 axial,6.60
4,N9-C10-S11-H27 -172°,20.81
5,N9-C10-S11-H27 41°,21.97